Heats of reaction, computed (isolated molecules, 298.15 K, ±4 kJ/mol):

reaction: type | reaction enthalpy (kJ/mol) | Gibbs energy of reaction (kJ/mol)
N#Cc1ccc(C(O)C=CC(=O)[SiH3])cc1 + O (water) = N#Cc1ccc(C(O)C=CC(O)(O)[SiH3])cc1: hydration of the carbonyl group | -19 | 32
N#Cc1ccc(C(O)C=CC(=O)[SiH3])cc1 + Br (hydrogen bromide) = N#Cc1ccc(C(O)CC(Br)C(=O)[SiH3])cc1: addition of hydrogen bromide to the C=C bond | -71 | -20